**Proton affinities, calculated (isolated molecules, 298.15 K, machine-learned potential, ±3 kJ/mol)**

COC(=O)C1CC(Cc2ccccc2)CCC1=O

| ion formed | atom | proton affinity (kJ/mol) |
| --- | --- | --- |
| COC(=O)C1CC(Cc2ccccc2)CCC1=[OH+] | O | 900 |
| COC(=[OH+])C1CC(Cc2ccccc2)CCC1=O | O | 892 |

CC(=O)NCC=Cc1ccccc1

| ion formed | atom | proton affinity (kJ/mol) |
| --- | --- | --- |
| CC(=[OH+])NCC=Cc1ccccc1 | O | 916 |

CSCC(=O)N(C)CC(C)=O

| ion formed | atom | proton affinity (kJ/mol) |
| --- | --- | --- |
| CSCC(=[OH+])N(C)CC(C)=O | O | 932 |
| C[SH+]CC(=O)N(C)CC(C)=O | S | 874 |

CC#CCC(C(=O)O)c1ccc(C(F)(F)F)cc1

| ion formed | atom | proton affinity (kJ/mol) |
| --- | --- | --- |
| CC#CCC(C(O)=[OH+])c1ccc(C(F)(F)F)cc1 | O | 840 |